## Computed bond dissociation enthalpies (isolated molecules, 298.15 K, some bonds left out, ±0.6 kcal/mol)

### O=P(O)(O)Oc1ccc(CO)o1

bond	radicals formed	bond dissociation enthalpy (kcal/mol)
O-P	O=[P](O)Oc1ccc(CO)o1 + [OH] (hydroxyl radical)	123.0
O-P	O=[P](O)O + [O]c1ccc(CO)o1	68.8
C-O	[O]P(=O)(O)O + OCc1cc[c]o1	111.6
C-C	O=P(O)(O)Oc1cc[c]o1 + [CH2]O	108.9
C-O	[CH2]c1ccc(OP(=O)(O)O)o1 + [OH] (hydroxyl radical)	77.2
O-H	[O]P(=O)(O)Oc1ccc(CO)o1 + [H] (hydrogen atom)	93.3
C-H	O=P(O)(O)Oc1[c]cc(CO)o1 + [H] (hydrogen atom)	121.9
C-H	O=P(O)(O)Oc1c[c]c(CO)o1 + [H] (hydrogen atom)	120.0
C-H	O=P(O)(O)Oc1ccc([CH]O)o1 + [H] (hydrogen atom)	83.9
O-H	[O]Cc1ccc(OP(=O)(O)O)o1 + [H] (hydrogen atom)	106.7

### O=[N+]([O-])Nc1ccc(-c2ccccc2)o1

bond	radicals formed	bond dissociation enthalpy (kcal/mol)
C-N	[NH][N+](=O)[O-] + [c]1ccc(-c2ccccc2)o1	110.2
C-C	O=[N+]([O-])Nc1cc[c]o1 + [c]1ccccc1 (phenyl radical)	127.7
N-H	O=[N+]([O-])[N]c1ccc(-c2ccccc2)o1 + [H] (hydrogen atom)	78.6
C-H	O=[N+]([O-])Nc1[c]cc(-c2ccccc2)o1 + [H] (hydrogen atom)	121.0
C-H	O=[N+]([O-])Nc1c[c]c(-c2ccccc2)o1 + [H] (hydrogen atom)	120.0
C-H	O=[N+]([O-])Nc1ccc(-c2[c]cccc2)o1 + [H] (hydrogen atom)	113.9
C-H	O=[N+]([O-])Nc1ccc(-c2c[c]ccc2)o1 + [H] (hydrogen atom)	112.9
C-H	O=[N+]([O-])Nc1ccc(-c2cc[c]cc2)o1 + [H] (hydrogen atom)	113.2
N-N	O=[N+][O-] + [NH]c1ccc(-c2ccccc2)o1	20.0

### O=[N+]([O-])Nc1ccc([N+](=O)[O-])o1

bond	radicals formed	bond dissociation enthalpy (kcal/mol)
C-N	[NH][N+](=O)[O-] + O=[N+]([O-])c1cc[c]o1	108.1
N-H	O=[N+]([O-])[N]c1ccc([N+](=O)[O-])o1 + [H] (hydrogen atom)	83.1
C-H	O=[N+]([O-])Nc1[c]cc([N+](=O)[O-])o1 + [H] (hydrogen atom)	121.4
C-H	O=[N+]([O-])Nc1c[c]c([N+](=O)[O-])o1 + [H] (hydrogen atom)	122.5
N-N	O=[N+][O-] + [NH]c1ccc([N+](=O)[O-])o1	20.5
C-N	O=[N+]([O-])Nc1cc[c]o1 + O=[N+][O-]	72.7

### O=[N+]([O-])Nc1ccco1 (2-nitroaminofuran)

bond	radicals formed	bond dissociation enthalpy (kcal/mol)
C-N	[NH][N+](=O)[O-] + [c]1ccco1	109.9
N-H	O=[N+]([O-])[N]c1ccco1 + [H] (hydrogen atom)	82.9
C-H	O=[N+]([O-])Nc1[c]cco1 + [H] (hydrogen atom)	121.1
C-H	O=[N+]([O-])Nc1c[c]co1 + [H] (hydrogen atom)	120.4
C-H	O=[N+]([O-])Nc1cc[c]o1 + [H] (hydrogen atom)	119.8
N-N	O=[N+][O-] + [NH]c1ccco1	23.0

### O=[N+]([O-])c1ccc(-c2ccc(C(F)(F)F)o2)cc1

bond	radicals formed	bond dissociation enthalpy (kcal/mol)
C-C	O=[N+]([O-])c1cc[c]cc1 + FC(F)(F)c1cc[c]o1	128.6
C-C	O=[N+]([O-])c1ccc(-c2cc[c]o2)cc1 + F[C](F)F	115.1
C-F	O=[N+]([O-])c1ccc(-c2ccc([C](F)F)o2)cc1 + [F] (fluorine atom)	116.0
C-H	O=[N+]([O-])c1[c]cc(-c2ccc(C(F)(F)F)o2)cc1 + [H] (hydrogen atom)	115.9
C-H	O=[N+]([O-])c1c[c]c(-c2ccc(C(F)(F)F)o2)cc1 + [H] (hydrogen atom)	113.6
C-H	O=[N+]([O-])c1ccc(-c2[c]cc(C(F)(F)F)o2)cc1 + [H] (hydrogen atom)	120.3
C-H	O=[N+]([O-])c1ccc(-c2c[c]c(C(F)(F)F)o2)cc1 + [H] (hydrogen atom)	121.5
C-N	O=[N+][O-] + FC(F)(F)c1ccc(-c2cc[c]cc2)o1	73.4

### O=[N+]([O-])c1ccc(-c2ccc(O)o2)cc1

bond	radicals formed	bond dissociation enthalpy (kcal/mol)
C-O	O=[N+]([O-])c1ccc(-c2cc[c]o2)cc1 + [OH] (hydroxyl radical)	118.7
C-H	O=[N+]([O-])c1[c]cc(-c2ccc(O)o2)cc1 + [H] (hydrogen atom)	115.7
C-H	O=[N+]([O-])c1c[c]c(-c2ccc(O)o2)cc1 + [H] (hydrogen atom)	113.5
C-H	O=[N+]([O-])c1ccc(-c2[c]cc(O)o2)cc1 + [H] (hydrogen atom)	119.5
C-H	O=[N+]([O-])c1ccc(-c2c[c]c(O)o2)cc1 + [H] (hydrogen atom)	121.9
O-H	[O]c1ccc(-c2ccc([N+](=O)[O-])cc2)o1 + [H] (hydrogen atom)	64.6
C-N	O=[N+][O-] + Oc1ccc(-c2cc[c]cc2)o1	74.7